**Conformers of C=C/C=C/C=C/C=C/c1ccc(N)cc1 (computed, isolated molecules, atoms numbered as in the SMILES, hydrogens last, ±0.4 kJ/mol)**

conformer,shape,relative energy (kJ/mol)
1,C1-C2-C3-C4 180°; C3-C4-C5-C6 179°; C5-C6-C7-C8 179°; C7-C8-C9-C10 177°; C11-C12-N13-H27 -157°,0.0
2,C1-C2-C3-C4 25°; C3-C4-C5-C6 -179°; C5-C6-C7-C8 -180°; C7-C8-C9-C10 1°; C11-C12-N13-H27 26°,13.1
3,C1-C2-C3-C4 180°; C3-C4-C5-C6 -7°; C5-C6-C7-C8 -179°; C7-C8-C9-C10 -176°; C11-C12-N13-H27 -156°,13.5
4,C1-C2-C3-C4 -180°; C3-C4-C5-C6 180°; C5-C6-C7-C8 11°; C7-C8-C9-C10 179°; C11-C12-N13-H27 -26°,14.4